# Heats of reaction (calculated, gas phase, 298.15 K, machine-learned potential, ±0.03 eV)

reaction: type; reaction enthalpy (eV); ΔG (eV)
- Nc1cc(S)cc(C(F)(F)F)c1 + O[N+](=O)[O-] (nitric acid) ⇌ Nc1cc(S)cc(C(F)(F)F)c1[N+](=O)[O-] + O (water): nitration of the aromatic ring with nitric acid; -1.005; -0.913
- Nc1cc(S)cc(C(F)(F)F)c1 + C (methane) ⇌ Cc1cc(N)cc(S)c1 + FC(F)F (fluoroform): exchange of groups with methane; 0.232; 0.118
- Nc1cc(S)cc(C(F)(F)F)c1 + O[N+](=O)[O-] (nitric acid) ⇌ Nc1cc(C(F)(F)F)cc(S)c1[N+](=O)[O-] + O (water): nitration of the aromatic ring with nitric acid; -1.133; -1.037
- Nc1cc(S)cc(C(F)(F)F)c1 + ClCl (chlorine) ⇌ Nc1cc(S)c(Cl)c(C(F)(F)F)c1 + Cl (hydrogen chloride): chlorination of the aromatic ring; -1.108; -1.069
- Nc1cc(S)cc(C(F)(F)F)c1 + ClCl (chlorine) ⇌ Nc1cc(C(F)(F)F)cc(S)c1Cl + Cl (hydrogen chloride): chlorination of the aromatic ring; -1.281; -1.247
- O=C(O)c1cc(Br)cc(CO)c1 + O[N+](=O)[O-] (nitric acid) ⇌ O=C(O)c1cc(Br)cc(CO)c1[N+](=O)[O-] + O (water): nitration of the aromatic ring with nitric acid; -0.967; -0.866
- O=C(O)c1cc(Br)cc(CO)c1 + ClCl (chlorine) ⇌ O=C(O)c1cc(Br)cc(CO)c1Cl + Cl (hydrogen chloride): chlorination of the aromatic ring; -1.032; -0.994
- O=C(O)c1cc(Br)cc(CO)c1 + ClCl (chlorine) ⇌ O=C(O)c1cc(CO)cc(Br)c1Cl + Cl (hydrogen chloride): chlorination of the aromatic ring; -0.925; -0.897
- O=C(O)c1cc(Br)cc(CO)c1 + O[N+](=O)[O-] (nitric acid) ⇌ O=C(O)c1cc(CO)cc(Br)c1[N+](=O)[O-] + O (water): nitration of the aromatic ring with nitric acid; -0.816; -0.744
- O=C(O)c1cc(Br)cc(CO)c1 + CO (methanol) ⇌ COC(=O)c1cc(Br)cc(CO)c1 + O (water): esterification with methanol; -0.224; -0.171
- O=C(O)c1cc(Br)cc(CO)c1 + Cl (hydrogen chloride) ⇌ O=C(O)c1cc(Cl)cc(CO)c1 + Br (hydrogen bromide): exchange of bromine for chlorine; 0.046; 0.045
- O=C(O)c1cc(Br)cc(CO)c1 + ClCl (chlorine) ⇌ O=C(O)c1cc(Br)cc(C(O)Cl)c1 + Cl (hydrogen chloride): chlorination of a saturated carbon; -1.406; -1.363
- O=C(O)c1cc(Br)cc(CO)c1 + C (methane) ⇌ CO (methanol) + Cc1cc(Br)cc(C(=O)O)c1: exchange of groups with methane; 0.184; 0.077
- O=C(O)c1cc(S)cc([N+](=O)[O-])c1 + C (methane) ⇌ Cc1cc(S)cc([N+](=O)[O-])c1 + O=CO (formic acid): exchange of groups with methane; 0.340; 0.218
- O=C(O)c1cc(S)cc([N+](=O)[O-])c1 + CO (methanol) ⇌ COC(=O)c1cc(S)cc([N+](=O)[O-])c1 + O (water): esterification with methanol; -0.236; -0.182
- O=C(O)c1cc(S)cc([N+](=O)[O-])c1 + ClCl (chlorine) ⇌ O=C(O)c1cc(S)cc([N+](=O)[O-])c1Cl + Cl (hydrogen chloride): chlorination of the aromatic ring; -0.694; -0.680
- O=C(O)c1cc(S)cc([N+](=O)[O-])c1 + CN (methylamine) ⇌ CNC(=O)c1cc(S)cc([N+](=O)[O-])c1 + O (water): condensation of the acid with methylamine; -0.297; -0.270
- O=C(O)c1cc(S)cc([N+](=O)[O-])c1 + O[N+](=O)[O-] (nitric acid) ⇌ O=C(O)c1cc(S)cc([N+](=O)[O-])c1[N+](=O)[O-] + O (water): nitration of the aromatic ring with nitric acid; -0.599; -0.521
- O=C(O)c1cc(S)cc([N+](=O)[O-])c1 ⇌ O=[N+]([O-])c1cccc(S)c1 + O=C=O (carbon dioxide): loss of carbon dioxide; -0.243; -0.710
- O=C(O)c1cc(S)cc([N+](=O)[O-])c1 + 3 [H][H] (hydrogen) ⇌ Nc1cc(S)cc(C(=O)O)c1 + 2 O (water): reduction of the nitro group with hydrogen; -4.851; -4.718
- O=C(O)c1cc(S)cc([N+](=O)[O-])c1 + ClCl (chlorine) ⇌ O=C(O)c1cc([N+](=O)[O-])cc(S)c1Cl + Cl (hydrogen chloride): chlorination of the aromatic ring; -0.992; -0.961
- O=Cc1cc(F)cc(C(F)(F)F)c1 + OO (hydrogen peroxide) ⇌ O=C(O)c1cc(F)cc(C(F)(F)F)c1 + O (water): oxidation of the C(=O)-H group with hydrogen peroxide; -3.783; -3.720
- O=Cc1cc(F)cc(C(F)(F)F)c1 + CO (methanol) ⇌ COC(O)c1cc(F)cc(C(F)(F)F)c1: addition of methanol to the carbonyl group; -0.424; 0.130
- O=Cc1cc(F)cc(C(F)(F)F)c1 + O[N+](=O)[O-] (nitric acid) ⇌ O=Cc1cc(C(F)(F)F)cc(F)c1[N+](=O)[O-] + O (water): nitration of the aromatic ring with nitric acid; -0.754; -0.704
- O=Cc1cc(F)cc(C(F)(F)F)c1 + ClCl (chlorine) ⇌ O=Cc1cc(C(F)(F)F)cc(F)c1Cl + Cl (hydrogen chloride): chlorination of the aromatic ring; -1.043; -1.023
- O=Cc1cc(F)cc(C(F)(F)F)c1 + C (methane) ⇌ C=O (formaldehyde) + Cc1cc(F)cc(C(F)(F)F)c1: exchange of groups with methane; 0.453; 0.367
- O=Cc1cc(F)cc(C(F)(F)F)c1 + [H][H] (hydrogen) ⇌ OCc1cc(F)cc(C(F)(F)F)c1: hydrogenation of the C=O bond; -0.658; -0.301
- O=Cc1cc(F)cc(C(F)(F)F)c1 + CN (methylamine) ⇌ CN=Cc1cc(F)cc(C(F)(F)F)c1 + O (water): imine formation with methylamine; -0.286; -0.232
- O=Cc1cc(F)cc(C(F)(F)F)c1 + NO (hydroxylamine) ⇌ ON=Cc1cc(F)cc(C(F)(F)F)c1 + O (water): oxime formation; -0.586; -0.530
- O=[N+]([O-])c1cc(S)cc(Cl)c1 + 3 [H][H] (hydrogen) ⇌ Nc1cc(S)cc(Cl)c1 + 2 O (water): reduction of the nitro group with hydrogen; -4.858; -4.725
- O=[N+]([O-])c1cc(S)cc(Cl)c1 + ClCl (chlorine) ⇌ O=[N+]([O-])c1cc(S)cc(Cl)c1Cl + Cl (hydrogen chloride): chlorination of the aromatic ring; -0.860; -0.844
- O=[N+]([O-])c1cc(S)cc(Cl)c1 + ClCl (chlorine) ⇌ O=[N+]([O-])c1cc(S)c(Cl)c(Cl)c1 + Cl (hydrogen chloride): chlorination of the aromatic ring; -1.147; -1.115
- O=[N+]([O-])c1cc(S)cc(Cl)c1 + O[N+](=O)[O-] (nitric acid) ⇌ O=[N+]([O-])c1cc(S)c([N+](=O)[O-])c(Cl)c1 + O (water): nitration of the aromatic ring with nitric acid; -0.876; -0.808
- O=[N+]([O-])c1cc(S)cc(Cl)c1 + O[N+](=O)[O-] (nitric acid) ⇌ O=[N+]([O-])c1cc(Cl)cc(S)c1[N+](=O)[O-] + O (water): nitration of the aromatic ring with nitric acid; -0.758; -0.671
- Brc1ccccc1Br + O[N+](=O)[O-] (nitric acid) ⇌ O=[N+]([O-])c1cccc(Br)c1Br + O (water): nitration of the aromatic ring with nitric acid; -0.940; -0.910
- Brc1ccccc1Br + ClCl (chlorine) ⇌ Clc1cccc(Br)c1Br + Cl (hydrogen chloride): chlorination of the aromatic ring; -1.150; -1.143
- Brc1ccccc1Br + Cl (hydrogen chloride) ⇌ Clc1ccccc1Br + Br (hydrogen bromide): exchange of bromine for chlorine; 0.042; 0.024
- Brc1ccccc1Br + ClCl (chlorine) ⇌ Clc1ccc(Br)c(Br)c1 + Cl (hydrogen chloride): chlorination of the aromatic ring; -1.223; -1.222
- Brc1ccccc1Br + O[N+](=O)[O-] (nitric acid) ⇌ O=[N+]([O-])c1ccc(Br)c(Br)c1 + O (water): nitration of the aromatic ring with nitric acid; -1.229; -1.187